# Electron affinities of radicals (computed, gas phase, 298.15 K, from a machine-learned potential, ±1.9 kJ/mol)

radical	anion	electron affinity (kJ/mol)
CO[N]c1ncon1	CO[N-]c1ncon1	184
COC1=C[N]N=N1	COc1c[n-]nn1	281
COC1=CC(F)=C[N]1	COc1cc(F)c[n-]1	185
COc1cc([O])ns1	COc1cc([O-])ns1	240
COC1=C[N]C=C1	COc1cc[n-]c1	181
COC1=N[N]N=C1	COc1cn[n-]n1	281